**Calculated enthalpies of homolysis of Cc1ccc(CN=CC2CC2)cc1 (isolated molecules, 298.15 K, machine-learned potential, ±0.6 kcal/mol)**

bond: radicals formed | enthalpy of homolysis (kcal/mol)
- C-H: Cc1c[c]c(CN=CC2CC2)cc1 + hydrogen atom ([H]) | 113.2
- C-H: Cc1[c]cc(CN=CC2CC2)cc1 + hydrogen atom ([H]) | 112.2
- C-H: Cc1ccc(CN=CC2[CH]C2)cc1 + hydrogen atom ([H]) | 108.9
- C-C: methyl radical ([CH3]) + [c]1ccc(CN=CC2CC2)cc1 | 103.2
- C-C: [CH]=NCc1ccc(C)cc1 + [CH]1CC1 | 101.1
- C-H: Cc1ccc(CN=C[C]2CC2)cc1 + hydrogen atom ([H]) | 100.4
- C-H: Cc1ccc(CN=[C]C2CC2)cc1 + hydrogen atom ([H]) | 97.2
- C-H: [CH2]c1ccc(CN=CC2CC2)cc1 + hydrogen atom ([H]) | 92.2
- C-C: Cc1cc[c]cc1 + [CH2]N=CC1CC1 | 89.9
- C-H: Cc1ccc([CH]N=CC2CC2)cc1 + hydrogen atom ([H]) | 76.3
- C-N: [CH2]c1ccc(C)cc1 + [N]=CC1CC1 | 62.9